## Calculated effects of one substituent (gas phase, 298.15 K, machine-learned potential, ±2 kJ/mol)

### Bond dissociation enthalpy

{"substituent": "4-chlorophenyl", "molecule": "C=CC(OC(=O)CC(C)=O)c1ccc(Cl)cc1", "product": "C=C[CH]c1ccc(Cl)cc1 + CC(=O)CC([O])=O", "bond_dissociation_enthalpy_kj_per_mol": 290.7}
{"substituent": "dimethylphosphino", "molecule": "C=CC(OC(=O)CC(C)=O)P(C)C", "product": "C=C[CH]P(C)C + CC(=O)CC([O])=O", "bond_dissociation_enthalpy_kj_per_mol": 310.2}
{"substituent": "H", "molecule": "C=CCOC(=O)CC(C)=O", "product": "[CH2]C=C + CC(=O)CC([O])=O", "bond_dissociation_enthalpy_kj_per_mol": 313.6}
{"substituent": "methoxy", "molecule": "C=CC(OC)OC(=O)CC(C)=O", "product": "C=C[CH]OC + CC(=O)CC([O])=O", "bond_dissociation_enthalpy_kj_per_mol": 322.7}
{"substituent": "allyl", "molecule": "C=CCC(C=C)OC(=O)CC(C)=O", "product": "C=C[CH]CC=C + CC(=O)CC([O])=O", "bond_dissociation_enthalpy_kj_per_mol": 323.3}
{"substituent": "cyclobutyl", "molecule": "C=CC(OC(=O)CC(C)=O)C1CCC1", "product": "C=C[CH]C1CCC1 + CC(=O)CC([O])=O", "bond_dissociation_enthalpy_kj_per_mol": 324.1}
{"substituent": "cyanomethyl", "molecule": "C=CC(CC#N)OC(=O)CC(C)=O", "product": "C=C[CH]CC#N + CC(=O)CC([O])=O", "bond_dissociation_enthalpy_kj_per_mol": 324.2}

### Hydrogenation of the C#C bond to C=C with [H][H]

{"substituent": "nitro", "molecule": "O=[N+]([O-])CC#CCBr", "product": "O=[N+]([O-])CC=CCBr", "reaction_enthalpy_kj_per_mol": -192.4}
{"substituent": "cyano", "molecule": "N#CCC#CCBr", "product": "N#CCC=CCBr", "reaction_enthalpy_kj_per_mol": -189.6}
{"substituent": "chloro", "molecule": "ClCC#CCBr", "product": "ClCC=CCBr", "reaction_enthalpy_kj_per_mol": -187.4}
{"substituent": "fluoro", "molecule": "FCC#CCBr", "product": "FCC=CCBr", "reaction_enthalpy_kj_per_mol": -186.9}
{"substituent": "bromo", "molecule": "BrCC#CCBr", "product": "BrCC=CCBr", "reaction_enthalpy_kj_per_mol": -186.5}
{"substituent": "methylsulfonyl", "molecule": "CS(=O)(=O)CC#CCBr", "product": "CS(=O)(=O)CC=CCBr", "reaction_enthalpy_kj_per_mol": -185.3}
{"substituent": "acetoxy", "molecule": "CC(=O)OCC#CCBr", "product": "CC(=O)OCC=CCBr", "reaction_enthalpy_kj_per_mol": -185.2}
{"substituent": "mercapto", "molecule": "SCC#CCBr", "product": "SCC=CCBr", "reaction_enthalpy_kj_per_mol": -184.4}
{"substituent": "trifluoromethyl", "molecule": "FC(F)(F)CC#CCBr", "product": "FC(F)(F)CC=CCBr", "reaction_enthalpy_kj_per_mol": -183.4}
{"substituent": "carboxy", "molecule": "O=C(O)CC#CCBr", "product": "O=C(O)CC=CCBr", "reaction_enthalpy_kj_per_mol": -183.2}
{"substituent": "methylthio", "molecule": "CSCC#CCBr", "product": "CSCC=CCBr", "reaction_enthalpy_kj_per_mol": -183.0}
{"substituent": "methoxycarbonyl", "molecule": "COC(=O)CC#CCBr", "product": "COC(=O)CC=CCBr", "reaction_enthalpy_kj_per_mol": -182.9}
{"substituent": "acetamido", "molecule": "CC(=O)NCC#CCBr", "product": "CC(=O)NCC=CCBr", "reaction_enthalpy_kj_per_mol": -182.9}
{"substituent": "hydroxy", "molecule": "OCC#CCBr", "product": "OCC=CCBr", "reaction_enthalpy_kj_per_mol": -182.6}
{"substituent": "methoxy", "molecule": "COCC#CCBr", "product": "COCC=CCBr", "reaction_enthalpy_kj_per_mol": -180.8}
{"substituent": "phenyl", "molecule": "BrCC#CCc1ccccc1", "product": "BrCC=CCc1ccccc1", "reaction_enthalpy_kj_per_mol": -179.8}
{"substituent": "formyl", "molecule": "O=CCC#CCBr", "product": "O=CCC=CCBr", "reaction_enthalpy_kj_per_mol": -178.9}
{"substituent": "dimethylamino", "molecule": "CN(C)CC#CCBr", "product": "CN(C)CC=CCBr", "reaction_enthalpy_kj_per_mol": -177.7}
{"substituent": "amino", "molecule": "NCC#CCBr", "product": "NCC=CCBr", "reaction_enthalpy_kj_per_mol": -177.1}
{"substituent": "acetyl", "molecule": "CC(=O)CC#CCBr", "product": "CC(=O)CC=CCBr", "reaction_enthalpy_kj_per_mol": -176.1}
{"substituent": "cyclopropyl", "molecule": "BrCC#CCC1CC1", "product": "BrCC=CCC1CC1", "reaction_enthalpy_kj_per_mol": -173.7}
{"substituent": "hydroxymethyl", "molecule": "OCCC#CCBr", "product": "OCCC=CCBr", "reaction_enthalpy_kj_per_mol": -173.6}
{"substituent": "vinyl", "molecule": "C=CCC#CCBr", "product": "C=CCC=CCBr", "reaction_enthalpy_kj_per_mol": -173.6}
{"substituent": "methyl", "molecule": "CCC#CCBr", "product": "CCC=CCBr", "reaction_enthalpy_kj_per_mol": -173.6}
{"substituent": "aminomethyl", "molecule": "NCCC#CCBr", "product": "NCCC=CCBr", "reaction_enthalpy_kj_per_mol": -173.2}
{"substituent": "benzyl", "molecule": "BrCC#CCCc1ccccc1", "product": "BrCC=CCCc1ccccc1", "reaction_enthalpy_kj_per_mol": -173.0}
{"substituent": "H", "molecule": "CC#CCBr", "product": "CC=CCBr", "reaction_enthalpy_kj_per_mol": -172.8}
{"substituent": "carbamoyl", "molecule": "NC(=O)CC#CCBr", "product": "NC(=O)CC=CCBr", "reaction_enthalpy_kj_per_mol": -172.7}
{"substituent": "isopropyl", "molecule": "CC(C)CC#CCBr", "product": "CC(C)CC=CCBr", "reaction_enthalpy_kj_per_mol": -172.6}
{"substituent": "ethyl", "molecule": "CCCC#CCBr", "product": "CCCC=CCBr", "reaction_enthalpy_kj_per_mol": -172.4}
{"substituent": "tert-butyl", "molecule": "CC(C)(C)CC#CCBr", "product": "CC(C)(C)CC=CCBr", "reaction_enthalpy_kj_per_mol": -169.0}